Enthalpies of homolysis of OOC1CCCC1C(F)(F)F, calculated (gas phase, 298.15 K, some bonds left out, from a machine-learned potential, ±0.02 eV)

bond	radicals formed	enthalpy of homolysis (eV)
O-O	hydroxyl radical, [OH] + [O]C1CCCC1C(F)(F)F	1.974
C-O	[O]O + FC(F)(F)C1[CH]CCC1	3.022
O-H	[O]OC1CCCC1C(F)(F)F + hydrogen atom, [H]	3.733
C-H	OOC1CC[CH]C1C(F)(F)F + hydrogen atom, [H]	4.255
C-C	OOC1[CH]CCC1 + F[C](F)F	4.272
C-H	OOC1C[CH]CC1C(F)(F)F + hydrogen atom, [H]	4.292
C-H	OOC1[CH]CCC1C(F)(F)F + hydrogen atom, [H]	4.295
C-H	OOC1CCC[C]1C(F)(F)F + hydrogen atom, [H]	4.296
C-F	OOC1CCCC1[C](F)F + fluorine atom, [F]	5.539